## Conformers (computed, isolated molecules, atoms numbered as in the SMILES, hydrogens last, ±0.004 eV)

### CS(=O)(=O)c1cc(C2CC2)no1

| conformer | shape | ΔE (eV) |
| --- | --- | --- |
| 1 | C1-S2-C5-C6 -120°; C6-C7-C8-C9 -36° | 0.000 |
| 2 | C1-S2-C5-C6 120°; C6-C7-C8-C9 131° | 0.013 |
| 3 | C1-S2-C5-C6 -122°; C6-C7-C8-C9 -122° | 0.014 |

### CS(=O)(=O)c1cc(C=O)on1

| conformer | shape | ΔE (eV) |
| --- | --- | --- |
| 1 | C1-S2-C5-C6 180°; C6-C7-C8-O9 0° | 0.000 |
| 2 | C1-S2-C5-C6 -179°; C6-C7-C8-O9 -180° | 0.040 |

### CS(=O)(=O)c1cc(CN)no1

| conformer | shape | ΔE (eV) |
| --- | --- | --- |
| 1 | C1-S2-C5-C6 119°; C6-C7-C8-N9 -50°; C7-C8-N9-H18 171° | 0.000 |
| 2 | C1-S2-C5-C6 -119°; C6-C7-C8-N9 -47°; C7-C8-N9-H18 -71° | 0.001 |
| 3 | C1-S2-C5-C6 117°; C6-C7-C8-N9 -180°; C7-C8-N9-H18 57° | 0.013 |

### CS(=O)(=O)c1cc(S)no1

| conformer | shape | ΔE (eV) |
| --- | --- | --- |
| 1 | C1-S2-C5-C6 119°; C6-C7-S8-H15 15° | 0.000 |
| 2 | C1-S2-C5-C6 -180°; C6-C7-S8-H15 -180° | 0.032 |

### CS(=O)(=O)c1cc([SiH3])no1

| conformer | shape | ΔE (eV) |
| --- | --- | --- |
| 1 | C1-S2-C5-C6 -122° | 0.000 |
| 2 | C1-S2-C5-C6 121° | 0.002 |

### CS(=O)(=O)c1ccno1

| conformer | shape | ΔE (eV) |
| --- | --- | --- |
| 1 | C1-S2-C5-C6 -119° | 0.000 |
| 2 | C1-S2-C5-C6 179° | 0.082 |